Electron affinities of radicals, computed (isolated molecules, 298.15 K, ±1.9 kJ/mol)

radical,anion,electron affinity (kJ/mol)
Cc1cc(C[NH])[nH]n1,Cc1cc(C[NH-])[nH]n1,135
CC1=N[N]C(CN)=C1,Cc1cc(CN)[n-]n1,269